Calculated geometry (gas phase, Å, at the energy minimum):

19
C8H9FO
O 1.739 0.446 2.102
C 1.744 0.681 0.703
H 2.102 1.701 0.575
C 0.374 0.553 0.090
H -3.217 0.286 -1.364
F 1.010 -2.189 1.143
C -1.430 -0.773 -0.826
C 0.681 -1.936 -0.197
C -0.430 1.682 -0.038
H 1.473 -0.468 2.231
C -0.139 -0.690 -0.311
H 2.453 0.015 0.204
H -1.819 -1.737 -1.126
H -0.040 2.641 0.279
H 0.128 -2.799 -0.557
C -1.715 1.596 -0.562
H 1.625 -1.861 -0.734
H -2.321 2.486 -0.655
C -2.218 0.364 -0.959
SMILES: OCc1ccccc1CF